# Bond lengths and angles, calculated (isolated molecules, atoms numbered as in the SMILES, hydrogens last)

## C[Si](C)(C)[C@H]1C[C@](Cl)(C=O)[C@@]1(F)Oc1ccccc1

bond,length (Å)
C1-Si2,1.868
Si2-C3,1.864
Si2-C4,1.866
Si2-C5,1.888
C5-C6,1.557
C6-C7,1.531
C7-Cl8,1.771
C7-C9,1.522
C9=O10,1.202
C7-C11,1.564
C11-F12,1.379
C11-O13,1.373
O13-C14,1.389
C14:C15,1.389
C15:C16,1.393
C16:C17,1.388
C17:C18,1.392
C18:C19,1.387
C11-C5,1.529
C19:C14,1.390
C1-H20,1.091
C1-H21,1.091
C1-H22,1.091
C3-H23,1.091
C3-H24,1.091
C3-H25,1.090
C4-H26,1.091
C4-H27,1.089
C4-H28,1.091
C5-H29,1.092
C6-H30,1.086
C6-H31,1.087
C9-H32,1.101
C15-H33,1.077
C16-H34,1.081
C17-H35,1.080
C18-H36,1.081
C19-H37,1.080

angle,value (degrees)
C1-Si2-C3,110.7
C1-Si2-C4,109.3
C1-Si2-C5,106.1
C3-Si2-C4,110.8
C3-Si2-C5,109.0
C4-Si2-C5,110.8
Si2-C5-C6,120.3
Si2-C5-C11,120.8
C6-C5-C11,88.4
C5-C6-C7,89.0
C6-C7-Cl8,117.5
C6-C7-C9,113.7
C6-C7-C11,88.1
Cl8-C7-C9,106.8

## C[Si](C)(C)[C@H]1C[C@@](Cl)(C=O)[C@]1(F)Oc1ccccc1

bond,length (Å)
C1-Si2,1.868
Si2-C3,1.862
Si2-C4,1.866
Si2-C5,1.892
C5-C6,1.564
C6-C7,1.533
C7-Cl8,1.771
C7-C9,1.521
C9=O10,1.202
C7-C11,1.549
C11-F12,1.391
C11-O13,1.371
O13-C14,1.386
C14:C15,1.388
C15:C16,1.392
C16:C17,1.391
C17:C18,1.391
C18:C19,1.390
C11-C5,1.535
C19:C14,1.388
C1-H20,1.091
C1-H21,1.091
C1-H22,1.091
C3-H23,1.090
C3-H24,1.089
C3-H25,1.092
C4-H26,1.091
C4-H27,1.092
C4-H28,1.090
C5-H29,1.093
C6-H30,1.088
C6-H31,1.086
C9-H32,1.100
C15-H33,1.079
C16-H34,1.081
C17-H35,1.080
C18-H36,1.081
C19-H37,1.081

angle,value (degrees)
C1-Si2-C3,109.9
C1-Si2-C4,110.0
C1-Si2-C5,104.6
C3-Si2-C4,109.9
C3-Si2-C5,112.9
C4-Si2-C5,109.4
Si2-C5-C6,117.5
Si2-C5-C11,121.2
C6-C5-C11,88.7
C5-C6-C7,89.9
C6-C7-Cl8,117.5
C6-C7-C9,115.7
C6-C7-C11,89.3
Cl8-C7-C9,104.6

## N#Cc1ccc(/C(=C/CO)C2CC2)cc1

bond,length (Å)
N1#C2,1.158
C2-C3,1.434
C3:C4,1.396
C4:C5,1.386
C5:C6,1.399
C6-C7,1.482
C7=C8,1.344
C8-C9,1.494
C9-O10,1.424
C7-C11,1.497
C11-C12,1.507
C12-C13,1.500
C6:C14,1.399
C14:C15,1.386
C15:C3,1.396
C13-C11,1.503
C4-H16,1.080
C5-H17,1.081
C8-H18,1.084
C9-H19,1.090
C9-H20,1.090
O10-H21,0.959
C11-H22,1.083
C12-H23,1.079
C12-H24,1.080
C13-H25,1.080
C13-H26,1.079
C14-H27,1.081
C15-H28,1.080

angle,value (degrees)
N1-C2-C3,179.9
C2-C3-C4,120.1
C2-C3-C15,120.1
C4-C3-C15,119.9
C3-C4-C5,119.8
C4-C5-C6,121.1
C5-C6-C7,121.3
C5-C6-C14,118.4
C7-C6-C14,120.3
C6-C7-C8,120.0
C6-C7-C11,117.5
C8-C7-C11,122.3
C7-C8-C9,126.1
C8-C9-O10,111.3

## O=C=COc1ccccc1

bond,length (Å)
O1=C2,1.162
C2=C3,1.321
C3-O4,1.382
O4-C5,1.379
C5:C6,1.392
C6:C7,1.386
C7:C8,1.393
C8:C9,1.387
C9:C10,1.394
C10:C5,1.387
C3-H11,1.078
C6-H12,1.080
C7-H13,1.081
C8-H14,1.080
C9-H15,1.081
C10-H16,1.079

angle,value (degrees)
O1-C2-C3,178.5
C2-C3-O4,119.0
C3-O4-C5,116.7
O4-C5-C6,115.2
O4-C5-C10,123.9
C6-C5-C10,120.9
C5-C6-C7,119.4
C6-C7-C8,120.5
C7-C8-C9,119.4
C8-C9-C10,120.8
C9-C10-C5,119.0

## FC(F)[C@H]1CCCC[C@@H](F)C1

bond,length (Å)
F1-C2,1.361
C2-F3,1.361
C2-C4,1.509
C4-C5,1.531
C5-C6,1.530
C6-C7,1.530
C7-C8,1.528
C8-C9,1.513
C9-F10,1.397
C9-C11,1.517
C11-C4,1.531
C2-H12,1.091
C4-H13,1.094
C5-H14,1.090
C5-H15,1.094
C6-H16,1.090
C6-H17,1.092
C7-H18,1.094
C7-H19,1.090
C8-H20,1.093
C8-H21,1.091
C9-H22,1.093
C11-H23,1.092
C11-H24,1.090

angle,value (degrees)
F1-C2-F3,106.5
F1-C2-C4,110.6
F3-C2-C4,110.4
C2-C4-C5,109.1
C2-C4-C11,109.9
C5-C4-C11,114.4
C4-C5-C6,115.4
C5-C6-C7,115.4
C6-C7-C8,113.2
C7-C8-C9,115.1
C8-C9-F10,107.2
C8-C9-C11,116.2
F10-C9-C11,107.8
C9-C11-C4,111.6

## CS[C@]1(NC(C)=O)Oc2c[nH]cc2[C@]1(C)C(F)(F)F

bond,length (Å)
C1-S2,1.798
S2-C3,1.803
C3-N4,1.456
N4-C5,1.369
C5-C6,1.512
C5=O7,1.213
C3-O8,1.450
O8-C9,1.370
C9:C10,1.366
C10:N11,1.386
N11:C12,1.370
C12:C13,1.372
C13-C14,1.499
C14-C15,1.524
C14-C16,1.534
C16-F17,1.336
C16-F18,1.342
C16-F19,1.332
C14-C3,1.594
C13:C9,1.399
C1-H20,1.088
C1-H21,1.087
C1-H22,1.087
N4-H23,1.005
C6-H24,1.089
C6-H25,1.086
C6-H26,1.088
C10-H27,1.073
N11-H28,1.002
C12-H29,1.075
C15-H30,1.088
C15-H31,1.086
C15-H32,1.086

angle,value (degrees)
C1-S2-C3,98.9
S2-C3-N4,113.3
S2-C3-O8,109.0
S2-C3-C14,114.3
N4-C3-O8,102.3
N4-C3-C14,110.6
O8-C3-C14,106.3
C3-N4-C5,128.8
N4-C5-C6,113.8
N4-C5-O7,124.1
C6-C5-O7,122.1
C3-O8-C9,104.9
O8-C9-C10,136.3
O8-C9-C13,113.6